Calculated geometry (isolated molecules, Å, at the energy minimum):

24
C9H10N2O3
C -0.976 0.176 -0.023
O 3.430 0.963 1.480
H -2.524 0.434 2.985
C -0.046 0.940 -0.929
C -1.375 0.717 1.194
H -3.331 -1.809 2.323
H -1.020 1.698 1.484
O 2.711 2.185 -0.166
N 2.792 1.143 0.459
H 1.459 -0.421 0.808
C 1.718 0.062 -2.413
H -0.503 1.091 -1.907
O 2.807 -0.406 -2.651
N 1.205 0.229 -1.153
H 0.163 1.926 -0.510
C 2.029 -0.076 -0.050
H 2.796 -0.789 -0.332
H -2.628 -2.781 0.158
C -2.224 0.006 2.039
C -2.277 -1.802 0.451
C -2.675 -1.254 1.668
H -1.115 -1.522 -1.330
C -1.431 -1.091 -0.389
H 1.016 0.381 -3.195
SMILES: O=CN(Cc1ccccc1)C[N+](=O)[O-]

24
C10H12OS
H 0.377 0.850 1.454
H -0.723 0.516 -1.231
H -0.731 -2.541 1.139
S -1.752 -1.594 -0.733
C -2.607 1.010 -0.348
H -3.647 0.713 -0.270
H 3.562 -2.052 -0.963
H -1.219 -0.883 1.504
O -2.037 1.419 0.900
H 2.683 1.643 1.013
C 2.377 0.663 0.676
H -2.132 0.159 -2.239
C 2.868 -1.413 -0.435
C -2.267 2.411 -0.106
H 4.279 0.192 -0.200
C 0.672 -1.044 0.505
H -1.368 2.817 -0.554
H 1.260 -2.829 -0.529
C 1.082 0.218 0.931
C 3.272 -0.151 -0.005
C -0.728 -1.516 0.769
C 1.577 -1.853 -0.184
C -1.749 0.144 -1.218
H -3.049 3.122 0.126
SMILES: c1ccc(CSC[C@@H]2CO2)cc1